# Bond strengths, computed (gas phase, 298.15 K, some bonds left out, machine-learned potential, ±0.5 kcal/mol)

## C=C(C)C=CCOO

| bond | radicals formed | bond dissociation enthalpy (kcal/mol) |
| --- | --- | --- |
| C-C | C=[C]C + [CH]=CCOO | 114.5 |
| C-H | [CH]=C(C)C=CCOO + [H] | 113.0 |
| C-H | C=C(C)C=[C]COO + [H] | 109.8 |
| C-H | C=C(C)[C]=CCOO + [H] | 103.7 |
| C-C | C=[C]C=CCOO + [CH3] | 92.6 |
| C-H | [CH2]C(=C)C=CCOO + [H] | 90.9 |
| O-H | C=C(C)C=CCO[O] + [H] | 85.9 |
| C-O | [CH2]C=CC(=C)C + [O]O | 50.9 |
| O-O | C=C(C)C=CC[O] + [OH] | 44.8 |

## Cc1nccc(CO)n1

| bond | radicals formed | bond dissociation enthalpy (kcal/mol) |
| --- | --- | --- |
| C-H | Cc1nc[c]c(CO)n1 + [H] | 114.7 |
| C-H | Cc1n[c]cc(CO)n1 + [H] | 107.0 |
| O-H | Cc1nccc(C[O])n1 + [H] | 106.6 |
| C-C | [CH3] + OCc1ccn[c]n1 | 103.2 |
| C-C | Cc1n[c]ccn1 + [CH2]O | 97.0 |
| C-H | [CH2]c1nccc(CO)n1 + [H] | 92.4 |
| C-O | [CH2]c1ccnc(C)n1 + [OH] | 85.3 |
| C-H | Cc1nccc([CH]O)n1 + [H] | 79.3 |

## CC#CC1CS1

| bond | radicals formed | bond dissociation enthalpy (kcal/mol) |
| --- | --- | --- |
| C-C | [CH3] + [C]#CC1CS1 | 125.0 |
| C-C | [C]#CC + [CH]1CS1 | 125.0 |
| C-H | CC#CC1[CH]S1 + [H] | 100.7 |
| C-H | CC#C[C]1CS1 + [H] | 93.2 |
| C-H | [CH2]C#CC1CS1 + [H] | 90.1 |

## C=Cc1ccc(S)cn1

| bond | radicals formed | bond dissociation enthalpy (kcal/mol) |
| --- | --- | --- |
| C-C | [CH]=C + Sc1cc[c]nc1 | 113.4 |
| C-H | C=Cc1[c]cc(S)cn1 + [H] | 112.7 |
| C-H | C=Cc1c[c]c(S)cn1 + [H] | 112.5 |
| C-H | [CH]=Cc1ccc(S)cn1 + [H] | 111.8 |
| C-H | C=Cc1ccc(S)[c]n1 + [H] | 106.5 |
| C-H | C=[C]c1ccc(S)cn1 + [H] | 105.5 |
| C-S | C=Cc1cc[c]cn1 + [SH] | 88.4 |
| S-H | C=Cc1ccc([S])cn1 + [H] | 79.3 |

## COC(N)(CS)OC

| bond | radicals formed | bond dissociation enthalpy (kcal/mol) |
| --- | --- | --- |
| N-H | COC([NH])(CS)OC + [H] | 103.7 |
| C-H | [CH2]OC(N)(CS)OC + [H] | 96.5 |
| C-H | COC(N)([CH]S)OC + [H] | 93.8 |
| C-N | CO[C](CS)OC + [NH2] | 89.1 |
| C-O | C[O] + CO[C](N)CS | 87.7 |
| S-H | COC(N)(C[S])OC + [H] | 87.6 |
| C-O | [CH3] + COC(N)([O])CS | 82.2 |
| C-C | CO[C](N)OC + [CH2]S | 81.2 |
| C-S | [CH2]C(N)(OC)OC + [SH] | 76.1 |

## CN(C)CC(O)C#N

| bond | radicals formed | bond dissociation enthalpy (kcal/mol) |
| --- | --- | --- |
| C-C | CN(C)C[CH]O + [C]#N | 111.6 |
| O-H | CN(C)CC([O])C#N + [H] | 104.2 |
| C-H | CN(C)[CH]C(O)C#N + [H] | 94.2 |
| C-H | [CH2]N(C)CC(O)C#N + [H] | 93.5 |
| C-O | CN(C)C[CH]C#N + [OH] | 86.3 |
| C-H | CN(C)C[C](O)C#N + [H] | 84.3 |
| C-N | C[N]C + [CH2]C(O)C#N | 82.9 |
| C-N | [CH3] + C[N]CC(O)C#N | 78.4 |
| C-C | [CH2]N(C)C + N#C[CH]O | 71.8 |

## FC1CN=NN1

| bond | radicals formed | bond dissociation enthalpy (kcal/mol) |
| --- | --- | --- |
| C-F | [F] + [CH]1CN=NN1 | 110.6 |
| N-H | FC1CN=N[N]1 + [H] | 102.1 |
| C-H | F[C]1CN=NN1 + [H] | 101.0 |
| C-H | FC1[CH]N=NN1 + [H] | 87.5 |

## C=CCC(C=O)C(N)=O

| bond | radicals formed | bond dissociation enthalpy (kcal/mol) |
| --- | --- | --- |
| N-H | C=CCC(C=O)C([NH])=O + [H] | 114.4 |
| C-H | [CH]=CCC(C=O)C(N)=O + [H] | 110.8 |
| C-H | C=[C]CC(C=O)C(N)=O + [H] | 108.3 |
| C-C | [CH]=C + [CH2]C(C=O)C(N)=O | 101.4 |
| C-N | C=CCC([C]=O)C=O + [NH2] | 101.4 |
| C-H | C=CCC([C]=O)C(N)=O + [H] | 90.5 |
| C-H | C=C[CH]C(C=O)C(N)=O + [H] | 86.0 |
| C-H | C=CC[C](C=O)C(N)=O + [H] | 85.6 |
| C-C | C=CC[CH]C=O + N[C]=O | 77.9 |
| C-C | C=CC[CH]C(N)=O + [CH]=O | 77.8 |
| C-C | [CH2]C=C + NC(=O)[CH]C=O | 64.8 |